Computed conformers of CC(=O)c1cscc1S (gas phase, atoms numbered as in the SMILES, hydrogens last, machine-learned potential, ±0.4 kJ/mol)

conformer,shape,energy above the lowest (kJ/mol)
1,C1-C2-C4-C5 0°; C7-C8-S9-H15 -180°,0.00
2,C1-C2-C4-C5 0°; C7-C8-S9-H15 0°,4.26
3,C1-C2-C4-C5 180°; C7-C8-S9-H15 1°,13.15
4,C1-C2-C4-C5 173°; C7-C8-S9-H15 -119°,15.44